Geometry and vibrations, computed (gas phase, Å, at the energy minimum)

CN(C)c1ncc(C=O)cn1, C7H9N3O

20
C7H9N3O
C -0.76 1.69 -2.03
N -0.53 1.49 -0.61
C -0.42 2.70 0.19
C -0.14 0.30 -0.12
N 0.21 0.25 1.19
C 0.54 -0.94 1.65
C 0.56 -2.10 0.87
C 0.94 -3.39 1.43
O 0.97 -4.43 0.79
C 0.20 -1.92 -0.47
N -0.15 -0.75 -0.97
H -1.00 0.74 -2.49
H -1.58 2.39 -2.15
H 0.13 2.11 -2.51
H -1.23 3.37 -0.09
H 0.53 3.20 0.01
H -0.49 2.45 1.24
H 0.82 -0.99 2.70
H 1.21 -3.38 2.50
H 0.19 -2.77 -1.14

Vibrational wavenumbers, cm⁻¹: 33, 48, 73, 116, 154, 160, 213, 279, 296, 358, 424, 461, 524, 528, 613, 663, 753, 819, 848, 969, 1001, 1012, 1028, 1047, 1087, 1132, 1178, 1223, 1226, 1266, 1278, 1338, 1403, 1437, 1442, 1451, 1454, 1495, 1501, 1512, 1518, 1580, 1606, 1654, 1746, 2921, 3022, 3025, 3099, 3101, 3147, 3182, 3186, 3190
Zero-point energy: 418 kJ/mol
Entropy at 298.15 K (vibrations below 60 cm^-1 counted as 60): 433.7 J/(mol K)
Rotational constants (GHz): 3.408, 0.611, 0.521

CN(C)c1ncc(Cl)cn1, C6H8ClN3

18
C6H8ClN3
C 0.55 2.17 0.62
N -0.40 1.18 0.14
C -1.45 1.66 -0.73
C -0.03 -0.13 0.09
N 1.10 -0.47 0.73
C 1.42 -1.76 0.72
C 0.64 -2.71 0.07
Cl 1.08 -4.37 0.05
C -0.49 -2.25 -0.58
N -0.84 -0.97 -0.59
H 0.00 3.07 0.89
H 1.07 1.79 1.49
H 1.29 2.42 -0.14
H -1.08 1.82 -1.75
H -2.26 0.94 -0.77
H -1.81 2.61 -0.34
H 2.33 -2.05 1.23
H -1.14 -2.93 -1.12

Vibrational wavenumbers, cm⁻¹: 68, 70, 106, 118, 187, 197, 307, 319, 340, 419, 463, 520, 528, 642, 654, 805, 809, 960, 988, 999, 1029, 1088, 1131, 1162, 1174, 1206, 1235, 1255, 1338, 1415, 1420, 1446, 1454, 1492, 1495, 1511, 1516, 1577, 1577, 1640, 3011, 3014, 3107, 3110, 3173, 3175, 3179, 3181
Zero-point energy: 369 kJ/mol
Entropy at 298.15 K (vibrations below 60 cm^-1 counted as 60): 415.1 J/(mol K)
Rotational constants (GHz): 3.644, 0.593, 0.514

CN(C)c1ncc(F)cn1, C6H8FN3

18
C6H8FN3
C 0.32 -0.89 -2.10
N 0.46 -0.95 -0.66
C 0.39 -2.27 -0.06
C 0.08 0.13 0.09
N -0.11 1.29 -0.57
C -0.41 2.35 0.17
C -0.53 2.26 1.54
F -0.84 3.34 2.28
C -0.34 1.03 2.13
N -0.04 -0.05 1.42
H -0.72 -1.00 -2.42
H 0.70 0.06 -2.47
H 0.90 -1.70 -2.53
H -0.64 -2.64 0.01
H 0.97 -2.95 -0.67
H 0.81 -2.24 0.94
H -0.57 3.30 -0.34
H -0.45 0.91 3.21

Vibrational wavenumbers, cm⁻¹: 77, 86, 121, 124, 199, 236, 373, 378, 381, 428, 509, 527, 530, 653, 716, 806, 843, 952, 977, 999, 1044, 1087, 1132, 1174, 1209, 1232, 1243, 1273, 1331, 1425, 1433, 1447, 1454, 1492, 1495, 1512, 1517, 1573, 1602, 1664, 3007, 3010, 3106, 3109, 3170, 3171, 3182, 3183
Zero-point energy: 372 kJ/mol
Entropy at 298.15 K (vibrations below 60 cm^-1 counted as 60): 400.5 J/(mol K)
Rotational constants (GHz): 3.642, 0.835, 0.686